# Calculated conformers of CC[C@H]1CC[C@@H](N(C)C)C1 (isolated molecules, atoms numbered as in the SMILES, hydrogens last, ±0.1 kcal/mol)

| conformer | shape | ΔE (kcal/mol) |
| --- | --- | --- |
| 1 | C1-C2-C3-C4 64°; C5-C6-N7-C8 176° | 0.00 |
| 2 | C1-C2-C3-C4 179°; C5-C6-N7-C8 177° | 0.29 |
| 3 | C1-C2-C3-C4 -64°; C5-C6-N7-C8 177° | 1.50 |
| 4 | C1-C2-C3-C4 63°; C5-C6-N7-C8 71° | 2.12 |
| 5 | C1-C2-C3-C4 179°; C5-C6-N7-C8 -165° | 2.22 |